Conformers (calculated, gas phase, atoms numbered as in the SMILES, hydrogens last, ±0.1 kcal/mol)

**C[S@@](=O)C(=C=O)Cc1ccncc1**

{"conformer": "1", "shape": "C1-S2-C4-C5 123°; S2-C4-C7-C8 90°; C4-C7-C8-C9 -137°", "delta_e_kcal_per_mol": 0.00}
{"conformer": "2", "shape": "C1-S2-C4-C5 -95°; S2-C4-C7-C8 -73°; C4-C7-C8-C9 112°", "delta_e_kcal_per_mol": 2.03}
{"conformer": "3", "shape": "C1-S2-C4-C5 142°; S2-C4-C7-C8 -57°; C4-C7-C8-C9 149°", "delta_e_kcal_per_mol": 2.17}

**OC[C@@H](C[C@@H](B(O)O)c1nn[nH]n1)C1CC1**

{"conformer": "1", "shape": "H17-O1-C2-C3 -80°; O1-C2-C3-C4 61°; C2-C3-C4-C5 68°; C3-C4-C5-B6 142°; C4-C5-B6-O7 161°; hydrogen bond O1-H···N10 2.03 Å; hydrogen bond O7-H···N13 2.03 Å", "delta_e_kcal_per_mol": 0.00}
{"conformer": "2", "shape": "H17-O1-C2-C3 -175°; O1-C2-C3-C4 -62°; C2-C3-C4-C5 177°; C3-C4-C5-B6 -72°; C4-C5-B6-O7 150°; hydrogen bond O7-H···N13 1.98 Å", "delta_e_kcal_per_mol": 2.56}
{"conformer": "3", "shape": "H17-O1-C2-C3 -68°; O1-C2-C3-C4 -67°; C2-C3-C4-C5 -180°; C3-C4-C5-B6 64°; C4-C5-B6-O7 -95°; hydrogen bond O8-H···N10 2.04 Å", "delta_e_kcal_per_mol": 3.16}
{"conformer": "4", "shape": "H17-O1-C2-C3 76°; O1-C2-C3-C4 -63°; C2-C3-C4-C5 -172°; C3-C4-C5-B6 66°; C4-C5-B6-O7 78°; hydrogen bond O7-H···N13 2.14 Å", "delta_e_kcal_per_mol": 5.33}
{"conformer": "5", "shape": "H17-O1-C2-C3 -67°; O1-C2-C3-C4 -57°; C2-C3-C4-C5 -56°; C3-C4-C5-B6 -180°; C4-C5-B6-O7 -23°", "delta_e_kcal_per_mol": 5.97}

**CS(=O)(=O)OCCN**

{"conformer": "1", "shape": "C1-S2-O5-C6 -156°; S2-O5-C6-C7 -64°; O5-C6-C7-N8 -57°; C6-C7-N8-H16 73°", "delta_e_kcal_per_mol": 0.00}
{"conformer": "2", "shape": "C1-S2-O5-C6 -113°; S2-O5-C6-C7 99°; O5-C6-C7-N8 -64°; C6-C7-N8-H16 -175°", "delta_e_kcal_per_mol": 0.11}
{"conformer": "3", "shape": "C1-S2-O5-C6 -139°; S2-O5-C6-C7 -92°; O5-C6-C7-N8 65°; C6-C7-N8-H16 -65°", "delta_e_kcal_per_mol": 0.12}
{"conformer": "4", "shape": "C1-S2-O5-C6 -176°; S2-O5-C6-C7 -171°; O5-C6-C7-N8 63°; C6-C7-N8-H16 61°", "delta_e_kcal_per_mol": 0.66}
{"conformer": "5", "shape": "C1-S2-O5-C6 176°; S2-O5-C6-C7 170°; O5-C6-C7-N8 64°; C6-C7-N8-H16 178°", "delta_e_kcal_per_mol": 0.97}

17
CS(=O)(=O)OCCN conformer 1, 0.00 kcal/mol
C 1.91 -0.34 2.00
S 1.03 0.44 0.70
O 1.93 0.87 -0.31
O 0.11 1.38 1.27
O 0.23 -0.81 0.19
C -0.23 -0.79 -1.19
C -1.24 0.31 -1.44
N -2.38 0.16 -0.54
H 1.19 -0.80 2.68
H 2.47 0.44 2.51
H 2.58 -1.08 1.57
H -0.69 -1.77 -1.32
H 0.64 -0.68 -1.84
H -1.58 0.18 -2.47
H -0.75 1.28 -1.38
H -2.10 0.42 0.39
H -3.11 0.80 -0.81

17
CS(=O)(=O)OCCN conformer 2, 0.11 kcal/mol
C 0.21 -1.29 -1.78
S 0.27 0.46 -1.66
O 1.09 0.95 -2.71
O -1.05 0.98 -1.47
O 1.10 0.65 -0.32
C 0.46 1.22 0.84
C 0.03 0.15 1.82
N -1.00 -0.70 1.24
H -0.35 -1.51 -2.68
H 1.23 -1.66 -1.86
H -0.29 -1.66 -0.89
H 1.22 1.86 1.29
H -0.38 1.83 0.53
H -0.30 0.68 2.73
H 0.88 -0.46 2.09
H -1.34 -1.36 1.92
H -1.78 -0.15 0.92

17
CS(=O)(=O)OCCN conformer 3, 0.12 kcal/mol
C -0.27 -2.73 0.45
S 0.25 -1.24 -0.32
O 1.67 -1.22 -0.35
O -0.48 -1.04 -1.53
O -0.26 -0.21 0.77
C -0.88 1.03 0.35
C 0.16 2.14 0.23
N 1.16 1.96 -0.80
H 0.20 -2.79 1.42
H -1.36 -2.72 0.52
H 0.06 -3.54 -0.19
H -1.59 1.25 1.14
H -1.40 0.86 -0.59
H -0.39 3.06 0.04
H 0.66 2.26 1.19
H 1.75 1.16 -0.60
H 0.73 1.79 -1.70

17
CS(=O)(=O)OCCN conformer 4, 0.66 kcal/mol
C 1.62 2.17 0.45
S 1.53 0.66 -0.44
O 1.26 0.92 -1.82
O 2.63 -0.18 -0.10
O 0.22 0.09 0.24
C -0.16 -1.25 -0.17
C -1.53 -1.51 0.41
N -2.59 -0.65 -0.07
H 2.50 2.68 0.07
H 0.72 2.74 0.25
H 1.73 1.94 1.50
H -0.18 -1.28 -1.26
H 0.59 -1.95 0.21
H -1.47 -1.42 1.50
H -1.79 -2.55 0.19
H -2.71 -0.75 -1.07
H -2.35 0.32 0.10

**C=C(C)[C@@H]1O[C@@H]1C(F)F**

{"conformer": "1", "shape": "C1-C2-C4-O5 -11°; O5-C6-C7-F8 -158°", "delta_e_kcal_per_mol": 0.00}
{"conformer": "2", "shape": "C1-C2-C4-O5 125°; O5-C6-C7-F8 -162°", "delta_e_kcal_per_mol": 1.58}
{"conformer": "3", "shape": "C1-C2-C4-O5 -23°; O5-C6-C7-F8 -49°", "delta_e_kcal_per_mol": 3.76}

17
C=C(C)[C@@H]1O[C@@H]1C(F)F conformer 1, 0.00 kcal/mol
C 1.87 0.35 -0.36
C 0.79 -0.41 -0.54
C 0.77 -1.89 -0.35
C -0.50 0.18 -0.98
O -0.63 1.60 -0.98
C -1.43 0.85 -0.06
C -1.08 1.03 1.38
F -1.54 -0.04 2.08
F -1.71 2.13 1.87
H 1.83 1.42 -0.52
H 2.81 -0.09 -0.05
H 1.76 -2.27 -0.10
H 0.43 -2.39 -1.26
H 0.07 -2.17 0.44
H -0.95 -0.30 -1.84
H -2.49 0.84 -0.27
H -0.01 1.14 1.55

17
C=C(C)[C@@H]1O[C@@H]1C(F)F conformer 2, 1.58 kcal/mol
C 0.66 1.46 -0.75
C 0.75 0.13 -0.68
C 1.04 -0.75 -1.86
C 0.62 -0.59 0.62
O -0.37 -1.62 0.69
C -0.52 -0.48 1.52
C -1.71 0.38 1.20
F -1.53 1.61 1.75
F -2.81 -0.16 1.77
H 0.80 1.97 -1.69
H 0.44 2.05 0.13
H 0.24 -1.48 -1.99
H 1.13 -0.16 -2.77
H 1.97 -1.30 -1.71
H 1.56 -0.89 1.07
H -0.38 -0.65 2.59
H -1.88 0.48 0.13

17
C=C(C)[C@@H]1O[C@@H]1C(F)F conformer 3, 3.76 kcal/mol
C -1.48 -0.37 -1.42
C -0.78 0.43 -0.63
C -1.38 1.41 0.33
C 0.71 0.46 -0.69
O 1.41 -0.68 -1.21
C 1.62 -0.32 0.15
C 1.21 -1.32 1.20
F -0.04 -1.78 1.01
F 1.24 -0.69 2.41
H -2.56 -0.37 -1.40
H -0.98 -1.07 -2.08
H -1.00 2.42 0.16
H -2.46 1.43 0.24
H -1.12 1.14 1.36
H 1.12 1.40 -1.03
H 2.60 0.09 0.37
H 1.89 -2.17 1.24